# Heats of reaction (computed, gas phase, 298.15 K, from a machine-learned potential, ±0.6 kcal/mol)

reaction: reaction enthalpy (kcal/mol) | ΔG (kcal/mol)
[N-]=[N+]=CCC1CCC1 + ClCl ⇌ [N-]=[N+]=CCC1CCC1Cl + Cl: -32.7 | -32.0
[N-]=[N+]=CCC1CCC1 + C ⇌ CC1CCC1 + CC=[N+]=[N-]: 3.3 | 0.9
[N-]=[N+]=CCC1CCC1 + O ⇌ OCCC1CCC1 + N#N: -57.1 | -56.2
[N-]=[N+]=CCC1CCC1 + [H][H] ⇌ CCCCCC=[N+]=[N-]: -33.8 | -26.7